# Computed heats of reaction (isolated molecules, 298.15 K, from a machine-learned potential, ±2 kJ/mol)

| reaction | type | ΔH (kJ/mol) | Gibbs energy of reaction (kJ/mol) |
| --- | --- | --- | --- |
| O=CCNC(=O)NCCO + C (methane) -> CC=O (acetaldehyde) + CNC(=O)NCCO | exchange of groups with methane | 23 | 7 |
| O=CCNC(=O)NCCO + CO (methanol) -> COC(O)CNC(=O)NCCO | addition of methanol to the carbonyl group | -55 | -4 |
| O=CCNC(=O)NCCO + O (water) -> NCC=O + O=C(O)NCCO | hydrolysis of the C(=O)-N bond | 21 | 9 |
| O=CCNC(=O)NCCO + NO (hydroxylamine) -> O=C(NCC=NO)NCCO + O (water) | oxime formation | -42 | -37 |
| O=CCNC(=O)NCc1ccccc1 + O (water) -> NCC=O + O=C(O)NCc1ccccc1 | hydrolysis of the C(=O)-N bond | 17 | 8 |
| O=CCNC(=O)NCc1ccccc1 + O (water) -> O=C(NCc1ccccc1)NCC(O)O | hydration of the carbonyl group | -42 | 8 |
| O=CCNC(=O)NCc1ccccc1 + ClCl (chlorine) -> O=CCNC(=O)NCc1ccc(Cl)cc1 + Cl (hydrogen chloride) | chlorination of the aromatic ring | -124 | -121 |
| O=CCNC(=O)NCc1ccccc1 + ClCl (chlorine) -> O=CC(Cl)NC(=O)NCc1ccccc1 + Cl (hydrogen chloride) | chlorination of a saturated carbon | -120 | -119 |
| C#CCNCBr + [H][H] (hydrogen) -> C=CCNCBr | hydrogenation of the C#C bond to C=C | -178 | -141 |
| C#CCNCBr + Cl (hydrogen chloride) -> C#CCNCCl + Br (hydrogen bromide) | exchange of bromine for chlorine | 11 | 11 |
| C#CCNCBr + N (ammonia) -> C#CCNCN + Br (hydrogen bromide) | exchange of bromine for amino | 27 | 29 |
| C#CCNCBr + C (methane) -> C#CC (propyne) + CNCBr | exchange of groups with methane | 4 | -2 |
| C#CCNCC#N + ClCl (chlorine) -> C#CCNC(Cl)C#N + Cl (hydrogen chloride) | chlorination of a saturated carbon | -115 | -113 |
| C#CCNCC#N + C (methane) -> C#CCNC + CC#N (acetonitrile) | exchange of groups with methane | 3 | -2 |
| C#CCNCC#N + ClCl (chlorine) -> C#CC(Cl)NCC#N + Cl (hydrogen chloride) | chlorination of a saturated carbon | -124 | -122 |
| C#CCNCC#N + C (methane) -> C#CCNCC + C#N (hydrogen cyanide) | exchange of groups with methane | 29 | 26 |
| C#CCNCC(=O)OC + O (water) -> C#CCNCC(=O)O + CO (methanol) | hydrolysis of the C(=O)-O bond | 20 | 14 |
| C#CCNCC(=O)OC + ClCl (chlorine) -> C#CCNC(Cl)C(=O)OC + Cl (hydrogen chloride) | chlorination of a saturated carbon | -127 | -126 |
| C#CCNCC(=O)OC + C (methane) -> C#C (acetylene) + CCNCC(=O)OC | exchange of groups with methane | 20 | 19 |
| C#CCNCC(=O)OC + ClCl (chlorine) -> C#CCNCC(=O)OCCl + Cl (hydrogen chloride) | chlorination of a saturated carbon | -115 | -111 |
| C#CCNCC(F)(F)F + [H][H] (hydrogen) -> C=CCNCC(F)(F)F | hydrogenation of the C#C bond to C=C | -173 | -135 |
| C#CCNCC(F)(F)F + C (methane) -> C#CC (propyne) + CNCC(F)(F)F | exchange of groups with methane | 9 | 3 |
| C#CCNCC(F)(F)F + ClCl (chlorine) -> C#CC(Cl)NCC(F)(F)F + Cl (hydrogen chloride) | chlorination of a saturated carbon | -126 | -124 |
| C#CCNCC(F)(F)F + ClCl (chlorine) -> C#CCNC(Cl)C(F)(F)F + Cl (hydrogen chloride) | chlorination of a saturated carbon | -123 | -120 |
| C#CCNCC(N)=O + C (methane) -> C#CCNC + CC(N)=O (acetamide) | exchange of groups with methane | 23 | 8 |
| C#CCNCC(N)=O + O (water) -> C#CCNCC(=O)O + N (ammonia) | hydrolysis of the C(=O)-N bond | 11 | 11 |
| C#CCNCC(N)=O + C (methane) -> C#CCNCC + NC=O (formamide) | exchange of groups with methane | 40 | 29 |
| C#CCNCC(N)=O + [H][H] (hydrogen) -> C=CCNCC(N)=O | hydrogenation of the C#C bond to C=C | -173 | -135 |
| C#CCNCC=O + C (methane) -> C#CCNC + CC=O (acetaldehyde) | exchange of groups with methane | 15 | 5 |
| C#CCNCC=O + ClCl (chlorine) -> C#CCNC(Cl)C=O + Cl (hydrogen chloride) | chlorination of a saturated carbon | -127 | -126 |
| C#CCNCC=O + C#N (hydrogen cyanide) -> C#CCNCC(O)C#N | addition of hydrogen cyanide to the carbonyl group | -67 | -19 |
| C#CCNCC=O + OO (hydrogen peroxide) -> C#CCNCC(=O)O + O (water) | oxidation of the C(=O)-H group with hydrogen peroxide | -369 | -364 |